Conformers, computed (isolated molecules, atoms numbered as in the SMILES, hydrogens last, ±0.4 kJ/mol)

**C#C[C@@H](O)Cc1ccncc1**

conformer: shape, energy above the lowest (kJ/mol)
- 1: C2-C3-O4-H14 54°; C2-C3-C5-C6 -65°; C3-C5-C6-C7 92°, 0.0
- 2: C2-C3-O4-H14 -44°; C2-C3-C5-C6 66°; C3-C5-C6-C7 85°, 2.3
- 3: C2-C3-O4-H14 -39°; C2-C3-C5-C6 -55°; C3-C5-C6-C7 -79°, 3.1
- 4: C2-C3-O4-H14 -53°; C2-C3-C5-C6 173°; C3-C5-C6-C7 83°, 3.2
- 5: C2-C3-O4-H14 38°; C2-C3-C5-C6 173°; C3-C5-C6-C7 -91°, 5.9

**O=C(O)[C@@H]1CC[C@@]2(OC(F)(F)F)CC[C@]3(Cl)CCN[C@@H]3OC[C@@]12F**

- 1: O1-C2-O3-H25 2°; O1-C2-C4-C5 5°; C6-C7-O8-C9 49°; C7-O8-C9-F10 -72°, 0.0
- 2: O1-C2-O3-H25 4°; O1-C2-C4-C5 16°; C6-C7-O8-C9 49°; C7-O8-C9-F10 44°, 8.0
- 3: O1-C2-O3-H25 1°; O1-C2-C4-C5 5°; C6-C7-O8-C9 -11°; C7-O8-C9-F10 73°, 13.3
- 4: O1-C2-O3-H25 3°; O1-C2-C4-C5 9°; C6-C7-O8-C9 45°; C7-O8-C9-F10 44°, 14.7

**O=C(O)[C@@H]1CC[C@]2(OC(F)(F)F)CC[C@@]3(Cl)CCN[C@@H]3OC[C@@]12F**

- 1: O1-C2-O3-H25 2°; O1-C2-C4-C5 11°; C6-C7-O8-C9 -49°; C7-O8-C9-F10 -158°, 0.0
- 2: O1-C2-O3-H25 -2°; O1-C2-C4-C5 -161°; C6-C7-O8-C9 -48°; C7-O8-C9-F10 -40°, 3.1
- 3: O1-C2-O3-H25 3°; O1-C2-C4-C5 10°; C6-C7-O8-C9 28°; C7-O8-C9-F10 67°, 19.0
- 4: O1-C2-O3-H25 2°; O1-C2-C4-C5 16°; C6-C7-O8-C9 -48°; C7-O8-C9-F10 80°, 30.7

**N#Cc1ccc(CC(=S)OCCCl)cc1**

- 1: C5-C6-C7-C8 99°; C6-C7-C8-S9 -92°; C7-C8-O10-C11 -173°; C8-O10-C11-C12 83°; O10-C11-C12-Cl13 64°, 0.0
- 2: C5-C6-C7-C8 79°; C6-C7-C8-S9 97°; C7-C8-O10-C11 174°; C8-O10-C11-C12 -177°; O10-C11-C12-Cl13 66°, 0.1
- 3: C5-C6-C7-C8 88°; C6-C7-C8-S9 103°; C7-C8-O10-C11 177°; C8-O10-C11-C12 83°; O10-C11-C12-Cl13 62°, 2.7
- 4: C5-C6-C7-C8 92°; C6-C7-C8-S9 101°; C7-C8-O10-C11 176°; C8-O10-C11-C12 -178°; O10-C11-C12-Cl13 -179°, 3.3

**CC(=O)CCC(N)N**

- 1: C1-C2-C4-C5 152°; C2-C4-C5-C6 -80°; C4-C5-C6-N7 48°; C5-C6-N7-H17 60°; C5-C6-N8-H19 179°, 0.0
- 2: C1-C2-C4-C5 -173°; C2-C4-C5-C6 73°; C4-C5-C6-N7 -174°; C5-C6-N7-H17 58°; C5-C6-N8-H19 -170°, 1.7
- 3: C1-C2-C4-C5 174°; C2-C4-C5-C6 -179°; C4-C5-C6-N7 -175°; C5-C6-N7-H17 53°; C5-C6-N8-H19 -171°, 6.1
- 4: C1-C2-C4-C5 81°; C2-C4-C5-C6 53°; C4-C5-C6-N7 174°; C5-C6-N7-H17 171°; C5-C6-N8-H19 -72°, 6.3
- 5: C1-C2-C4-C5 -178°; C2-C4-C5-C6 -180°; C4-C5-C6-N7 173°; C5-C6-N7-H17 -62°; C5-C6-N8-H19 -175°, 7.4

**CC(C)CC(=O)/C=C/O**

- 1: C1-C2-C4-C5 -168°; C2-C4-C5-O6 12°; C4-C5-C7-C8 -178°; C7-C8-O9-H21 0°, 0.0
- 2: C1-C2-C4-C5 -167°; C2-C4-C5-O6 10°; C4-C5-C7-C8 0°; C7-C8-O9-H21 0°, 0.3
- 3: C1-C2-C4-C5 -63°; C2-C4-C5-O6 107°; C4-C5-C7-C8 175°; C7-C8-O9-H21 -1°, 1.9
- 4: C1-C2-C4-C5 -63°; C2-C4-C5-O6 99°; C4-C5-C7-C8 -4°; C7-C8-O9-H21 0°, 2.0
- 5: C1-C2-C4-C5 168°; C2-C4-C5-O6 -10°; C4-C5-C7-C8 179°; C7-C8-O9-H21 -180°, 2.5